Calculated enthalpies of homolysis (isolated molecules, 298.15 K, machine-learned potential, ±1.9 kJ/mol)

COCN1CCCO1:

bond	radicals formed	enthalpy of homolysis (kJ/mol)
C-H	COCN1C[CH]CO1 + [H]	415.9
C-H	[CH2]OCN1CCCO1 + [H]	403.1
C-H	COCN1CC[CH]O1 + [H]	396.1
C-H	COCN1[CH]CCO1 + [H]	395.9
C-H	CO[CH]N1CCCO1 + [H]	394.8
C-O	C[O] + [CH2]N1CCCO1	346.9
C-O	[CH3] + [O]CN1CCCO1	346.6
C-N	[CH2]OC + C1C[N]OC1	271.9

CON1CCCO1:

bond	radicals formed	enthalpy of homolysis (kJ/mol)
C-H	CON1C[CH]CO1 + [H]	416.2
C-H	CON1[CH]CCO1 + [H]	411.1
C-H	[CH2]ON1CCCO1 + [H]	410.5
C-H	CON1CC[CH]O1 + [H]	401.5
C-O	[CH3] + [O]N1CCCO1	240.6
N-O	C[O] + C1C[N]OC1	198.1